A relaxed molecule: computed positions (Å); atoms in no particular order

atom x y z
C1 -1.651 -2.707 2.213
H2 -1.121 -3.251 1.434
C3 1.789 1.797 -1.704
C4 -2.185 -1.381 1.676
H5 0.725 2.063 -3.526
H6 0.722 2.069 0.644
C7 1.710 1.735 -3.199
C8 0.851 1.044 0.298
H9 1.841 0.707 -3.530
H10 -2.889 -1.562 0.863
C11 -0.226 0.188 0.771
H12 -2.470 -3.327 2.573
C13 -1.120 -0.510 1.182
H14 1.820 0.693 0.649
H15 -0.960 -2.537 3.036
O16 2.585 2.437 -1.067
H17 -2.738 -0.856 2.456
O18 0.838 1.029 -1.141
H19 2.477 2.368 -3.629

Bonds of each atom but hydrogen, with their lengths:
C1: H2 1.088, C4 1.527, H12 1.088, H15 1.088
C3: C7 1.498, O16 1.204, O18 1.346
C4: C1 1.527, H10 1.091, C13 1.462, H17 1.091
C7: C3 1.498, H5 1.088, H9 1.088, H19 1.083
C8: H6 1.089, C11 1.455, H14 1.089, O18 1.439
C11: C8 1.455, C13 1.206
C13: C4 1.462, C11 1.206
O16: C3 1.204
O18: C3 1.346, C8 1.439

Double bond: C3=O16
Triple bond: C11#C13

SMILES: CCC#CCOC(C)=O

Atoms in the order of the SMILES: C1, C4, C13, C11, C8, O18, C3, C7, O16